## Calculated enthalpies of isomers (gas phase, 298.15 K)

### C8H14OS (±0.02 eV)

isomer: relative enthalpy (eV)
CCO[C@@H]1CC[C@H]2SC[C@@H]12: 0.874
C1CC[C@@H]2CSO[C@@H]2CC1: 0.777
C1COS[C@@H]2CCC[C@@H]2C1: 0.732
C1C[C@@H]2COCSC[C@@H]2C1: 0.518
C1C[C@@H]2CCSCC[C@H]2O1: 0.379
CO[C@@]12CCC[C@@H]1SCC2: 0.374
C1CC[C@@H]2CCS[C@@H]2OC1: 0.330
C1CC[C@@H]2SCC[C@@H]2OC1: 0.312
C1C[C@@H]2CCSC[C@H]2CO1: 0.129
C1C[C@@H]2CSCC[C@H]2CO1: 0.117
C1CO[C@@H]2CCSC[C@H]2C1: 0.027
C1CO[C@@H]2CCCS[C@H]2C1: 0.000

### C9H6F3N3O (±0.03 eV)

C#Cc1c(NC(F)(F)F)cnnc1C(C)=O: 2.112
O/N=C/c1ccc2n[nH]c(C(F)(F)F)c2c1: 1.439
Cc1ccc2nnnc(OC(F)(F)F)c2c1: 0.899
O=C(c1ccc[nH]1)c1[nH]ncc1C(F)(F)F: 0.000

### C15H18N4OS (±0.013 eV)

N[C@@H]1CC[C@H](Oc2cnnc3c4c(ncc23)CCSC4)C1: 0.045
N[C@@H]1CC[C@@H](Oc2cnnc3c4c(ncc23)CCSC4)C1: 0.000